# Calculated tautomers (isolated molecules, 298.15 K, ±0.013 eV)

tautomer A: tautomer B, ΔH (A to B) (eV), ΔG (A to B) (eV)
C=CCC(=O)OCCC: C=CC=C(O)OCCC, 0.850, 0.859
CPCC(C)=O: CPC=C(C)O, 0.331, 0.349
CPCC(C)=O: C=C(O)CPC, 0.540, 0.561